**Heats of reaction (calculated, isolated molecules, 298.15 K, ±0.02 to 0.05 eV)**

reaction: reaction enthalpy (eV) | Gibbs energy of reaction (eV)
O=[N+]([O-])C1CCC(Br)C1 + ClCl ⇌ O=[N+]([O-])C1CCC(Br)C1Cl + Cl: -1.163 | -1.125
O=[N+]([O-])C1CCC(Br)C1 + N ⇌ NC1CCC([N+](=O)[O-])C1 + Br: 0.168 | 0.190
O=[N+]([O-])C1CCC(Br)C1 + 3 [H][H] ⇌ NC1CCC(Br)C1 + 2 O: -4.433 | -4.294
O=[N+]([O-])C1CCC(Br)C1 + ClCl ⇌ O=[N+]([O-])C1CC(Cl)C(Br)C1 + Cl: -1.216 | -1.183
CC(C)(C)c1cc2ccc(C(F)(F)F)cc2o1 + O[N+](=O)[O-] ⇌ CC(C)(C)c1cc2cc([N+](=O)[O-])c(C(F)(F)F)cc2o1 + O: -0.973 | -0.893
CC(C)(C)c1cc2ccc(C(F)(F)F)cc2o1 + ClCl ⇌ CC(C)(CCl)c1cc2ccc(C(F)(F)F)cc2o1 + Cl: -1.214 | -1.175
CC(C)(C)c1cc2ccc(C(F)(F)F)cc2o1 + C ⇌ CC(C)C + Cc1cc2ccc(C(F)(F)F)cc2o1: 0.208 | 0.111
CC(C)(C)c1cc2ccc(C(F)(F)F)cc2o1 + C ⇌ Cc1ccc2cc(C(C)(C)C)oc2c1 + FC(F)F: 0.269 | 0.157
CCc1nc(C#N)ccc1S(=O)(=O)C1CCCC1 + O[N+](=O)[O-] ⇌ CCc1nc(C#N)c([N+](=O)[O-])cc1S(=O)(=O)C1CCCC1 + O: -0.896 | -0.828
CCc1nc(C#N)ccc1S(=O)(=O)C1CCCC1 + ClCl ⇌ CCc1nc(C#N)c(Cl)cc1S(=O)(=O)C1CCCC1 + Cl: -1.145 | -1.123
CCc1nc(C#N)ccc1S(=O)(=O)C1CCCC1 + ClCl ⇌ CCc1nc(C#N)ccc1S(=O)(=O)C1CCCC1Cl + Cl: -1.310 | -1.272
CCc1nc(C#N)ccc1S(=O)(=O)C1CCCC1 + O[N+](=O)[O-] ⇌ CCc1nc(C#N)cc([N+](=O)[O-])c1S(=O)(=O)C1CCCC1 + O: -0.744 | -0.673
COc1ccc(CC(C(C)=O)C(=O)O)cc1 + C#N ⇌ COc1ccc(CC(C(=O)O)C(C)(O)C#N)cc1: -0.486 | 0.016
COc1ccc(CC(C(C)=O)C(=O)O)cc1 + CN ⇌ CNC(=O)C(Cc1ccc(OC)cc1)C(C)=O + O: -0.394 | -0.384
COc1ccc(CC(C(C)=O)C(=O)O)cc1 + [H][H] ⇌ COc1ccc(CC(C(=O)O)C(C)O)cc1: -0.703 | -0.316
COc1ccc(CC(C(C)=O)C(=O)O)cc1 + ClCl ⇌ COc1ccc(CC(Cl)(C(C)=O)C(=O)O)cc1 + Cl: -1.118 | -1.091
NC(Cc1ccccc1)C(=O)NCCO + ClCl ⇌ NC(Cc1ccc(Cl)cc1)C(=O)NCCO + Cl: -1.287 | -1.234
NC(Cc1ccccc1)C(=O)NCCO ⇌ C=CNC(=O)C(N)Cc1ccccc1 + O: 0.301 | -0.182
NC(Cc1ccccc1)C(=O)NCCO + ClCl ⇌ NC(C(=O)NCCO)C(Cl)c1ccccc1 + Cl: -1.108 | -1.062
NC(Cc1ccccc1)C(=O)NCCO + C ⇌ CCNC(=O)C(N)Cc1ccccc1 + CO: 0.313 | 0.210
NCCC(Cl)Cl + C ⇌ CCCN + ClCCl: 0.361 | 0.276
NCCC(Cl)Cl + O ⇌ NCCC(O)Cl + Cl: -0.177 | -0.115
NCCC(Cl)Cl + ClCl ⇌ NCC(Cl)C(Cl)Cl + Cl: -1.198 | -1.163
NCCC(Cl)Cl + C ⇌ CC(Cl)Cl + CCN: 0.160 | 0.072